## Calculated conformers (gas phase, atoms numbered as in the SMILES, hydrogens last, ±0.1 kcal/mol)

### CC(=O)Nc1oc(C)cc1C=O

conformer	shape	relative energy (kcal/mol)
1	C1-C2-N4-C5 -178°; C2-N4-C5-O6 0°; C9-C10-C11-O12 -180°; hydrogen bond N4-H···O12 2.01 Å	0.00
2	C1-C2-N4-C5 0°; C2-N4-C5-O6 0°; C9-C10-C11-O12 180°; hydrogen bond N4-H···O12 2.07 Å	0.32
3	C1-C2-N4-C5 175°; C2-N4-C5-O6 -140°; C9-C10-C11-O12 0°	3.23
4	C1-C2-N4-C5 -172°; C2-N4-C5-O6 141°; C9-C10-C11-O12 0°	3.26
5	C1-C2-N4-C5 0°; C2-N4-C5-O6 0°; C9-C10-C11-O12 0°	4.68

### CP(C)[C@@H]1CCC[C@@H]2SCO[C@H]2N1

conformer	shape	relative energy (kcal/mol)
1	C1-P2-C4-C5 67°	0.00
2	C1-P2-C4-C5 84°	0.26
3	C1-P2-C4-C5 42°	0.63
4	C1-P2-C4-C5 -46°	1.73
5	C1-P2-C4-C5 -55°	2.77

### CP(C)[C@@H]1CCC[C@H]2SCO[C@@H]2N1

conformer	shape	relative energy (kcal/mol)
1	C1-P2-C4-C5 -67°	0.00
2	C1-P2-C4-C5 178°	0.41
3	C1-P2-C4-C5 70°	0.53
4	C1-P2-C4-C5 -62°	0.73
5	C1-P2-C4-C5 -176°	1.36